## Calculated deprotonation enthalpies (isolated molecules, 298.15 K, machine-learned potential, ±0.5 kcal/mol)

### CC(C)(C)c1cccc(C(=O)NCC(N)=O)c1

ion formed,atom,deprotonation enthalpy (kcal/mol)
CC(C)(C)c1cccc(C(=O)[N-]CC(N)=O)c1,N,341.4
CC(C)(C)c1cccc(C(=O)NCC([NH-])=O)c1,N,346.5
CC(C)(C)c1cccc(C(=O)N[CH-]C(N)=O)c1,C,359.6

### O=CB(O)O

ion formed,atom,deprotonation enthalpy (kcal/mol)
O=CB([O-])O,O,349.5